Heats of reaction (computed, isolated molecules, 298.15 K, ±3 kJ/mol):

reaction,type,ΔH (kJ/mol),ΔG (kJ/mol)
CCCC(C)C(C)(C)C + ClCl ⇌ CC(CCCCl)C(C)(C)C + Cl,chlorination of a saturated carbon,-122.0,-117.0
CCCC(C)C(C)(C)C + C ⇌ CC + CCC(C)C(C)(C)C,exchange of groups with methane,11.4,8.2
CCCC(C)C(C)(C)C + ClCl ⇌ CCC(Cl)C(C)C(C)(C)C + Cl,chlorination of a saturated carbon,-128.7,-122.5
CCCC(C)C(F)(F)F + ClCl ⇌ CC(CCCCl)C(F)(F)F + Cl,chlorination of a saturated carbon,-118.7,-112.9
CCCC(C)C(F)(F)F + C ⇌ CC(C)C(F)(F)F + CCC,exchange of groups with methane,8.1,2.3
CCCC(C)C(F)(F)F + C ⇌ CC + CCC(C)C(F)(F)F,exchange of groups with methane,11.2,8.1
CCCC(C)C(F)(F)F + ClCl ⇌ CCCC(C)(Cl)C(F)(F)F + Cl,chlorination of a saturated carbon,-116.1,-111.0
CCCC(C)C(N)=O + C ⇌ CC + CCCCC(N)=O,exchange of groups with methane,16.9,13.9
CCCC(C)C(N)=O + ClCl ⇌ CC(CCCCl)C(N)=O + Cl,chlorination of a saturated carbon,-122.0,-117.9
CCCC(C)C(N)=O + O ⇌ CCCC(C)C(=O)O + N,hydrolysis of the C(=O)-N bond,3.7,6.5
CCCC(C)C(N)=O + C ⇌ CCC(N)=O + CCCC,exchange of groups with methane,18.1,9.4